Bond strengths of COC(=O)COc1cccc(C=O)c1, computed (isolated molecules, 298.15 K, ±0.03 eV)

bond,radicals formed,bond dissociation enthalpy (eV)
C-H,COC(=O)COc1cc[c]c(C=O)c1 + hydrogen atom ([H]),4.963
C-H,COC(=O)COc1[c]c(C=O)ccc1 + hydrogen atom ([H]),4.951
C-H,COC(=O)COc1[c]ccc(C=O)c1 + hydrogen atom ([H]),4.925
C-H,COC(=O)COc1c[c]cc(C=O)c1 + hydrogen atom ([H]),4.905
C-O,COC(=O)C[O] + O=Cc1c[c]ccc1,4.488
C-H,[CH2]OC(=O)COc1cccc(C=O)c1 + hydrogen atom ([H]),4.369
C-O,methoxy radical (C[O]) + O=[C]COc1cccc(C=O)c1,4.367
C-C,COC(=O)COc1c[c]ccc1 + formyl radical ([CH]=O),4.330
C-H,COC(=O)COc1cccc([C]=O)c1 + hydrogen atom ([H]),3.961
C-H,COC(=O)[CH]Oc1cccc(C=O)c1 + hydrogen atom ([H]),3.931
C-O,methyl radical ([CH3]) + [O]C(=O)COc1cccc(C=O)c1,3.896
C-C,CO[C]=O + [CH2]Oc1cccc(C=O)c1,3.859
C-O,[CH2]C(=O)OC + [O]c1cccc(C=O)c1,2.679